Calculated enthalpies of isomers of C15H32OSi2 (gas phase, 298.15 K, from a machine-learned potential, ±1.2 kJ/mol)

| isomer | ΔH relative to the lowest isomer listed (kJ/mol) |
| --- | --- |
| C[Si](C)(C)C[Si](C)(C)[C@]12CCCC[C@]1(O)CCC2 | 19.6 |
| C[Si](C)(C)C[Si](C)(C)[C@]12CCCC[C@@]1(O)CCC2 | 0.0 |